## Electron affinities of radicals (computed, isolated molecules, 298.15 K, machine-learned potential, ±2 kJ/mol)

| radical | anion | electron affinity (kJ/mol) |
| --- | --- | --- |
| CC(=O)c1ccc2c([O])c[nH]c2c1 | CC(=O)c1ccc2c([O-])c[nH]c2c1 | 183 |
| [CH2]C(=O)c1ccc2c(O)c[nH]c2c1 | [CH2-]C(=O)c1ccc2c(O)c[nH]c2c1 | 200 |
| CC(=O)c1ccc2c(c1)[N]C=C2O | CC(=O)c1ccc2c(O)c[n-]c2c1 | 245 |